# Reaction enthalpies from bond strengths (calculated, gas phase, 298.15 K, bond dissociation enthalpies in kJ/mol, ±2 kJ/mol)

CC(=O)NC1CC(C(=O)O)OC1=O + hydrogen fluoride, F -> CC(=O)NC1CC(F)OC1=O + formic acid, O=CO; broken C-C in CC(=O)NC1CC(C(=O)O)OC1=O 368.5, F-H in hydrogen fluoride, F 570.3; formed C-F in CC(=O)NC1CC(F)OC1=O 491.7, C-H in formic acid, O=CO 411.6; ΔH 938.8 - 903.3 = 35.5 kJ/mol